## Calculated enthalpies of homolysis of C=CCC(=O)CC (isolated molecules, 298.15 K, ±1.8 kJ/mol)

bond,radicals formed,enthalpy of homolysis (kJ/mol)
C-C,vinyl radical ([CH]=C) + [CH2]C(=O)CC,395
C-C,allyl radical ([CH2]C=C) + CC[C]=O,287
C-C,C=CC[C]=O + ethyl radical ([CH2]C),350
C-C,[CH2]C(=O)CC=C + methyl radical ([CH3]),354
C-H,[CH]=CCC(=O)CC + hydrogen atom ([H]),464
C-H,C=[C]CC(=O)CC + hydrogen atom ([H]),452
C-H,C=C[CH]C(=O)CC + hydrogen atom ([H]),337
C-H,C=CCC(=O)[CH]C + hydrogen atom ([H]),382
C-H,[CH2]CC(=O)CC=C + hydrogen atom ([H]),425